Calculated geometry and vibrations (gas phase, Å, at the energy minimum):

S=C(NOc1ccccc1)NOc1ccccc1, C13H12N2O2S:

Frequencies (harmonic, cm-1): 31, 49, 57, 60, 72, 72, 182, 203, 228, 254, 292, 302, 322, 347, 416, 416, 501, 507, 514, 548, 587, 599, 617, 620, 654, 686, 700, 700, 743, 762, 765, 815, 820, 835, 836, 908, 909, 979, 979, 992, 998, 998, 1016, 1016, 1038, 1040, 1049, 1057, 1100, 1100, 1170, 1170, 1179, 1180, 1199, 1227, 1246, 1333, 1335, 1349, 1350, 1424, 1451, 1492, 1492, 1513, 1524, 1528, 1643, 1645, 1650, 1650, 3185, 3186, 3193, 3193, 3204, 3204, 3212, 3212, 3230, 3230, 3550, 3552
Zero-point energy: 144.7 kcal/mol
Entropy at 298.15 K (vibrations below 60 cm^-1 counted as 60): 521.0 J/(mol K)
Rotational constants (GHz): 0.564, 0.332, 0.244

30
C13H12N2O2S
O 0.238 1.909 0.474
C 1.326 -0.836 -0.060
C 0.180 -2.395 -1.467
H -3.185 -0.545 2.267
C -1.542 0.631 1.568
C -2.709 -0.112 1.399
H -0.051 -2.296 0.678
H -4.158 -0.886 0.018
O 1.481 -0.396 1.246
C 2.012 1.762 2.007
H 3.275 0.246 1.818
H 0.605 -2.237 -3.569
H -0.961 1.433 -1.675
C 1.693 -0.789 -2.418
C 0.437 -1.895 -0.200
S 3.004 2.628 2.993
H -3.044 0.110 -1.962
C 0.807 -1.845 -2.583
N 0.720 2.152 1.768
C -0.941 1.179 0.448
H -0.516 -3.214 -1.583
H 2.636 0.561 -1.021
C 1.962 -0.271 -1.152
C -2.630 0.257 -0.974
H 2.184 -0.355 -3.277
C -3.255 -0.305 0.137
C -1.471 1.003 -0.825
N 2.438 0.618 1.387
H 0.568 3.121 2.015
H -1.104 0.768 2.544

S=C(NS)NOc1ccccc1, C7H8N2OS2:

Frequencies (harmonic, cm-1): 24, 30, 60, 128, 161, 182, 224, 258, 299, 318, 417, 488, 509, 519, 554, 596, 615, 628, 694, 702, 744, 766, 814, 841, 915, 975, 984, 1003, 1016, 1033, 1046, 1055, 1100, 1171, 1179, 1216, 1235, 1329, 1342, 1349, 1465, 1476, 1493, 1525, 1643, 1650, 2646, 3189, 3196, 3206, 3215, 3230, 3581, 3598
Zero-point energy: 91.0 kcal/mol
Entropy at 298.15 K (vibrations below 60 cm^-1 counted as 60): 454.1 J/(mol K)
Rotational constants (GHz): 1.428, 0.354, 0.326

20
C7H8N2OS2
N 0.624 1.391 -1.237
H 0.076 0.844 2.594
H 1.391 2.036 -1.369
C 0.862 -2.396 1.924
C 0.512 -1.270 2.664
N -1.645 1.300 -1.564
S -0.158 2.203 -3.602
C 0.342 -0.043 2.038
H 0.373 -1.343 3.733
H -3.207 2.650 -2.571
H 1.008 -0.973 -1.162
C 0.525 0.043 0.663
C 0.871 -1.063 -0.096
C 1.039 -2.285 0.552
S -3.094 1.320 -2.425
H 0.995 -3.349 2.415
H -1.686 1.148 -0.568
H 1.310 -3.154 -0.031
C -0.442 1.631 -2.089
O 0.303 1.310 0.131

S=C(Nc1ccc(Cl)cc1)Nc1cccs1, C11H9ClN2S2:

Frequencies (harmonic, cm-1): 16, 21, 39, 54, 63, 106, 161, 224, 246, 294, 339, 351, 370, 392, 418, 473, 493, 506, 532, 563, 588, 629, 636, 644, 696, 719, 730, 744, 774, 786, 825, 844, 862, 871, 925, 948, 955, 975, 1034, 1055, 1101, 1121, 1125, 1176, 1195, 1210, 1265, 1285, 1311, 1329, 1359, 1394, 1432, 1474, 1511, 1533, 1570, 1586, 1639, 1649, 3179, 3212, 3215, 3220, 3232, 3240, 3254, 3561, 3613
Zero-point energy: 112.8 kcal/mol
Entropy at 298.15 K (vibrations below 60 cm^-1 counted as 60): 516.6 J/(mol K)
Rotational constants (GHz): 0.745, 0.175, 0.151

25
C11H9ClN2S2
C -1.473 2.611 3.063
C 2.865 -2.619 -1.372
C 1.658 -1.288 0.206
N -2.470 0.695 -0.112
H -0.644 4.351 2.095
S -2.385 -1.399 -1.692
C 0.686 -1.022 -0.756
H -1.356 2.834 4.110
N -0.372 -0.163 -0.390
C 1.906 -2.357 -2.341
H -3.453 0.553 -0.270
Cl 4.219 -3.625 -1.759
C 0.817 -1.550 -2.038
C -1.685 -0.268 -0.704
C -1.114 3.386 1.996
H 2.015 -2.775 -3.331
H 3.506 -2.295 0.647
H -0.145 0.518 0.319
C -1.444 2.784 0.752
S -2.200 1.142 2.576
C 2.754 -2.083 -0.098
H 1.551 -0.879 1.203
H 0.073 -1.337 -2.787
C -2.047 1.566 0.903
H -1.259 3.220 -0.218

S=C(Nc1ccncc1)Nc1ccc(Cl)cc1, C12H10ClN3S:

Frequencies (harmonic, cm-1): 19, 30, 33, 44, 95, 124, 165, 227, 244, 262, 304, 334, 385, 390, 420, 461, 471, 494, 531, 535, 564, 629, 640, 666, 683, 694, 727, 743, 776, 830, 837, 846, 864, 869, 956, 970, 974, 984, 1004, 1009, 1033, 1087, 1114, 1122, 1123, 1193, 1204, 1241, 1247, 1262, 1303, 1318, 1325, 1359, 1374, 1437, 1444, 1516, 1531, 1539, 1574, 1622, 1640, 1645, 1647, 3170, 3178, 3187, 3193, 3196, 3216, 3216, 3254, 3568, 3616
Zero-point energy: 126.6 kcal/mol
Entropy at 298.15 K (vibrations below 60 cm^-1 counted as 60): 515.3 J/(mol K)
Rotational constants (GHz): 0.672, 0.178, 0.147

27
C12H10ClN3S
C 2.850 1.228 0.986
C 1.532 1.390 0.578
H 0.150 -2.474 -0.750
C -0.888 -3.078 -2.526
C 0.502 1.397 1.520
C -2.192 -0.692 -2.415
H -2.737 0.235 -2.416
C -1.559 0.923 0.176
H -1.407 2.231 1.664
Cl 4.779 0.916 2.846
C -2.413 -1.648 -3.400
H -0.024 -0.372 0.067
H 0.008 1.270 3.603
C -0.587 -2.203 -1.496
C 3.138 1.104 2.339
H 2.367 1.037 4.336
N -0.843 1.587 1.135
H -3.139 -1.445 -4.176
H 1.305 1.532 -0.469
H 3.651 1.221 0.262
N -1.790 -2.826 -3.478
H -0.380 -4.032 -2.587
S -3.117 1.389 -0.140
C 0.807 1.268 2.874
C -1.255 -0.980 -1.427
N -0.882 -0.111 -0.394
C 2.125 1.134 3.288